# Computed electron affinities of radicals (gas phase, 298.15 K, ±2 kJ/mol)

{"radical": "C=CCNC(=O)[C](N)C(C)(C)C", "anion": "C=CCNC(=O)[C-](N)C(C)(C)C", "electron_affinity_kj_per_mol": 103.3}
{"radical": "C=CCNC(=O)[C](N)C1CC1", "anion": "C=CCNC(=O)[C-](N)C1CC1", "electron_affinity_kj_per_mol": 104.6}
{"radical": "C=CCNC(=O)[C](N)Cc1ccccc1", "anion": "C=CCNC(=O)[C-](N)Cc1ccccc1", "electron_affinity_kj_per_mol": 124.5}
{"radical": "C=CCNC(=O)[C](N)C=C", "anion": "C=CCNC(=O)[C-](N)C=C", "electron_affinity_kj_per_mol": 135.1}
{"radical": "C=CCNC(=O)[C](N)CO", "anion": "C=CCNC(=O)[C-](N)CO", "electron_affinity_kj_per_mol": 136.1}
{"radical": "C=CCNC(=O)C([NH])C=C", "anion": "C=CCNC(=O)C([NH-])C=C", "electron_affinity_kj_per_mol": 165.0}
{"radical": "C=CCNC(=O)[C](N)C(F)(F)F", "anion": "C=CCNC(=O)[C-](N)C(F)(F)F", "electron_affinity_kj_per_mol": 166.0}
{"radical": "C=CCNC(=O)C([NH])C1CC1", "anion": "C=CCNC(=O)C([NH-])C1CC1", "electron_affinity_kj_per_mol": 167.3}
{"radical": "C=CCNC(=O)C([NH])Cc1ccccc1", "anion": "C=CCNC(=O)C([NH-])Cc1ccccc1", "electron_affinity_kj_per_mol": 171.0}
{"radical": "C=CCNC(=O)C([NH])CO", "anion": "C=CCNC(=O)C([NH-])CO", "electron_affinity_kj_per_mol": 196.1}
{"radical": "C=CCNC(=O)C([NH])C(F)(F)F", "anion": "C=CCNC(=O)C([NH-])C(F)(F)F", "electron_affinity_kj_per_mol": 215.3}
{"radical": "C=CC[N]C(=O)C(N)C=C", "anion": "C=CC[N-]C(=O)C(N)C=C", "electron_affinity_kj_per_mol": 289.6}
{"radical": "C=CC[N]C(=O)C(N)C(C)(C)C", "anion": "C=CC[N-]C(=O)C(N)C(C)(C)C", "electron_affinity_kj_per_mol": 292.4}
{"radical": "C=CC[N]C(=O)C(N)Cc1ccccc1", "anion": "C=CC[N-]C(=O)C(N)Cc1ccccc1", "electron_affinity_kj_per_mol": 294.2}
{"radical": "C=CC[N]C(=O)C(N)C1CC1", "anion": "C=CC[N-]C(=O)C(N)C1CC1", "electron_affinity_kj_per_mol": 296.2}
{"radical": "C=CC[N]C(=O)C(N)CO", "anion": "C=CC[N-]C(=O)C(N)CO", "electron_affinity_kj_per_mol": 306.4}
{"radical": "C=CC[N]C(=O)C(N)C(F)(F)F", "anion": "C=CC[N-]C(=O)C(N)C(F)(F)F", "electron_affinity_kj_per_mol": 327.4}